Computed reaction enthalpies from bond strengths (isolated molecules, 298.15 K, bond dissociation enthalpies in kJ/mol, ±2 kJ/mol)

CN(C)C=Cc1ccco1 + F → CN(C)C=CF + c1ccoc1: ΔH 99.3 kJ/mol
  broken: C-C in CN(C)C=Cc1ccco1 536.4, F-H in F 570.3
  formed: C-F in CN(C)C=CF 505.7, C-H in c1ccoc1 501.7